Calculated tautomeric equilibria (isolated molecules, 298.15 K, ±0.5 kcal/mol):

{"tautomer_a": "NCc1ccc2nc(O)[nH]c2c1", "tautomer_b": "NCc1ccc2[nH]c(=O)[nH]c2c1", "delta_h_a_to_b_kcal_per_mol": -11.5, "delta_g_a_to_b_kcal_per_mol": -11.7}
{"tautomer_a": "NCc1ccc2nc(O)[nH]c2c1", "tautomer_b": "NCc1ccc2[nH]c(O)nc2c1", "delta_h_a_to_b_kcal_per_mol": 0.3, "delta_g_a_to_b_kcal_per_mol": 0.2}
{"tautomer_a": "O=C1CC([N+](=O)[O-])CCN1Cc1ccccc1", "tautomer_b": "O=[N+]([O-])C1C=C(O)N(Cc2ccccc2)CC1", "delta_h_a_to_b_kcal_per_mol": 21.3, "delta_g_a_to_b_kcal_per_mol": 21.1}
{"tautomer_a": "O=C1CC([N+](=O)[O-])CCN1Cc1ccccc1", "tautomer_b": "[O-][N+](O)=C1C=C(O)N(Cc2ccccc2)CC1", "delta_h_a_to_b_kcal_per_mol": 26.9, "delta_g_a_to_b_kcal_per_mol": 26.6}
{"tautomer_a": "O=C1CC([N+](=O)[O-])CCN1Cc1ccccc1", "tautomer_b": "O=C1CC(=[N+]([O-])O)CCN1Cc1ccccc1", "delta_h_a_to_b_kcal_per_mol": 11.5, "delta_g_a_to_b_kcal_per_mol": 10.9}
{"tautomer_a": "NC(=O)CC(F)(F)F", "tautomer_b": "N=C(O)CC(F)(F)F", "delta_h_a_to_b_kcal_per_mol": 12.4, "delta_g_a_to_b_kcal_per_mol": 12.6}
{"tautomer_a": "NC(=O)CC(F)(F)F", "tautomer_b": "NC(O)=CC(F)(F)F", "delta_h_a_to_b_kcal_per_mol": 19.5, "delta_g_a_to_b_kcal_per_mol": 19.7}
{"tautomer_a": "C#CCC=CN(C)CC(C)=O", "tautomer_b": "C#CCC=CN(C)CC(=C)O", "delta_h_a_to_b_kcal_per_mol": 9.5, "delta_g_a_to_b_kcal_per_mol": 10.2}
{"tautomer_a": "C#CCC=CN(C)CC(C)=O", "tautomer_b": "C#CCC=CN(C)C=C(C)O", "delta_h_a_to_b_kcal_per_mol": 7.1, "delta_g_a_to_b_kcal_per_mol": 7.1}
{"tautomer_a": "CC(O)=Cc1ccc(N)cc1", "tautomer_b": "CC(=O)Cc1ccc(N)cc1", "delta_h_a_to_b_kcal_per_mol": -7.3, "delta_g_a_to_b_kcal_per_mol": -8.0}
{"tautomer_a": "CC(O)=Cc1ccc(N)cc1", "tautomer_b": "C=C(O)Cc1ccc(N)cc1", "delta_h_a_to_b_kcal_per_mol": 4.2, "delta_g_a_to_b_kcal_per_mol": 4.0}
{"tautomer_a": "C=CC(Br)OC=CCC(=O)O", "tautomer_b": "C=CC(Br)OC=CC=C(O)O", "delta_h_a_to_b_kcal_per_mol": 19.8, "delta_g_a_to_b_kcal_per_mol": 20.8}
{"tautomer_a": "COC(=O)C1CCN(C2CC2)CC1", "tautomer_b": "COC(O)=C1CCN(C2CC2)CC1", "delta_h_a_to_b_kcal_per_mol": 27.9, "delta_g_a_to_b_kcal_per_mol": 27.4}
{"tautomer_a": "ON=Cc1nnsc1Cl", "tautomer_b": "O=NCc1nnsc1Cl", "delta_h_a_to_b_kcal_per_mol": 15.3, "delta_g_a_to_b_kcal_per_mol": 15.2}